Calculated geometry (gas phase, Å, at the energy minimum):

43
C17H22N4
H -0.9236 3.7335 -2.2943
H 1.7829 -1.5253 -0.2452
H -2.1809 -1.1093 -1.0174
H -0.1479 2.6440 1.1429
C -2.7778 -3.2215 0.6443
H 1.3004 3.4346 1.7706
C 1.5638 2.4854 -0.1823
H 2.8703 -0.8765 0.9811
C -1.6472 -0.4094 -1.6490
H 0.4673 -3.7331 -0.1853
H -3.4490 -1.9180 2.2124
C 1.8171 -1.0505 0.7395
C 0.9050 3.3426 -1.2594
H 1.4480 3.1986 -2.1952
H 0.7006 0.9804 2.7094
C -0.8257 1.6543 -1.9894
H 1.1868 -1.5275 2.7499
C 1.0964 0.2806 0.6620
C 0.9382 2.5712 1.2148
N -1.1579 -0.8777 -2.7946
H -1.8021 -4.4236 -0.8451
C -0.5433 0.0506 -3.5313
H -0.1677 -0.2641 -4.4968
N -1.5321 0.8393 -1.2011
H 2.6068 2.8124 -0.1066
C 1.3087 1.2299 1.8402
C -0.3897 -3.3353 0.3440
C -0.5767 3.0522 -1.5162
C 1.2032 -2.0048 1.7680
H 2.4169 0.7296 -0.8444
H -1.1732 -1.2313 2.8699
H -1.1769 3.2236 -0.6256
C -2.5943 -2.3199 1.6865
H 1.8401 -2.8868 1.8556
N -0.3480 1.3171 -3.1950
C -1.3094 -1.9329 2.0564
C -0.1909 -2.4361 1.3938
C -1.6694 -3.7278 -0.0287
H 1.0090 4.3958 -0.9866
H 2.3612 1.2230 2.1399
H -3.7743 -3.5270 0.3577
N 1.5131 1.0480 -0.5233
H 0.0223 0.0919 0.5737
SMILES: c1ccc(CC[C@H]2CC[C@H](CCc3ncncn3)N2)cc1